**Vibrations of OB(O)[C@H](CCC[C@]12CCN[C@H]1NCS2)c1cnc[nH]1, C12H21BN4O2S (computed, gas phase, harmonic)**

Harmonic vibrations (cm^-1): 15, 23, 26, 51, 67, 80, 95, 113, 126, 158, 180, 212, 220, 233, 251, 316, 320, 333, 362, 392, 420, 451, 475, 502, 534, 540, 560, 591, 608, 618, 646, 678, 685, 697, 733, 739, 770, 785, 808, 825, 831, 861, 866, 883, 933, 937, 964, 967, 976, 1014, 1031, 1038, 1045, 1050, 1056, 1069, 1080, 1109, 1113, 1117, 1141, 1142, 1148, 1162, 1179, 1199, 1221, 1238, 1240, 1265, 1273, 1284, 1285, 1293, 1307, 1323, 1342, 1348, 1364, 1370, 1376, 1389, 1409, 1414, 1430, 1442, 1449, 1475, 1479, 1485, 1495, 1503, 1510, 1514, 1535, 1608, 2960, 2985, 3004, 3015, 3020, 3040, 3042, 3050, 3065, 3074, 3090, 3101, 3126, 3143, 3247, 3260, 3512, 3572, 3665, 3844, 3846
Zero-point energy: 912.0 kJ/mol
Entropy at 298.15 K (vibrations below 60 cm^-1 counted as 60): 601.3 J/(mol K)
Rotational constants (GHz): 0.643, 0.126, 0.114